Electron affinities of radicals, calculated (isolated molecules, 298.15 K, from a machine-learned potential, ±0.6 kcal/mol)

radical                     anion                        electron affinity (kcal/mol)
O=C([N]CCO)Nc1ccccc1        O=C([N-]CCO)Nc1ccccc1        71.4
O=C([N]c1ccccc1)NCCO        O=C([N-]c1ccccc1)NCCO        65.6
C=CC1[CH]C(=O)N(OC)CC1      C=CC1[CH-]C(=O)N(OC)CC1      41.8
[NH]c1ccc(C2C=CC=CC2=O)cc1  [NH-]c1ccc(C2C=CC=CC2=O)cc1  42.0
Nc1ccc([C]2C=CC=CC2=O)cc1   Nc1ccc(-[c-]2ccccc2=O)cc1    53.8